**Calculated dissociation curves (isolated molecules, molecules kept rigid in the shapes that they have in contact, zero with the same shapes far apart, from a machine-learned potential, ±0.1 kcal/mol)**

**hydrogen sulfide, S and pyridine, c1ccncc1, S···N**

distance (Å),interaction energy (kcal/mol)
3.06,-1.9
3.26,-3.9
3.46,-4.4
3.66,-4.2
3.86,-3.6
4.16,-2.8
4.46,-2.1
4.96,-1.2
5.46,-0.8
6.46,-0.3
7.46,-0.2
9.46,-0.1

**C=C/C=N/OC and methyl formate, COC=O, O···C**

distance (Å),interaction energy (kcal/mol)
2.54,-1.9
2.74,-4.1
2.94,-4.6
3.14,-4.3
3.34,-3.8
3.64,-2.9
3.94,-2.1
4.44,-1.2
4.94,-0.8
5.94,-0.3
6.94,-0.2
8.94,-0.1